# Computed tautomers (gas phase, 298.15 K, from a machine-learned potential, ±0.03 eV)

tautomer A: tautomer B | ΔH (A to B) (eV) | ΔG (A to B) (eV) | B at equilibrium (%)
C=C(O)OC(CCC(C)C)CC(F)(F)F: CC(=O)OC(CCC(C)C)CC(F)(F)F | -1.169 | -1.201 | >99